Tautomeric equilibria (calculated, isolated molecules, 298.15 K, machine-learned potential, ±0.7 kcal/mol):

tautomer A	tautomer B	ΔH (A to B) (kcal/mol)	ΔG (A to B) (kcal/mol)	B at equilibrium (%)
CC(=O)Nc1nc2ccc([N+](=O)[O-])cc2[nH]1	CC(=O)N=c1[nH]c2ccc([N+](=O)[O-])cc2[nH]1	4.9	5.1	<1
CC(=O)Nc1nc2ccc([N+](=O)[O-])cc2[nH]1	C=C(O)Nc1nc2ccc([N+](=O)[O-])cc2[nH]1	25.7	26.1	<1
CC(=O)Nc1nc2ccc([N+](=O)[O-])cc2[nH]1	CC(=O)Nc1nc2cc([N+](=O)[O-])ccc2[nH]1	0.1	0.2	42
CC(=O)Nc1nc2ccc([N+](=O)[O-])cc2[nH]1	CC(O)=Nc1nc2ccc([N+](=O)[O-])cc2[nH]1	4.7	5.5	<1